**Conformers (calculated, gas phase, atoms numbered as in the SMILES, hydrogens last, ±0.4 kJ/mol)**

C=CC[C@@H]1C[C@@H]2O[C@H](C(F)(F)F)[C@@H](NC)C[C@@H]2[C@H]1Cl:

conformer,shape,relative energy (kJ/mol)
1,C1-C2-C3-C4 116°; C2-C3-C4-C5 -67°; O7-C8-C9-F10 174°; C8-C13-N14-C15 -79°,0.00
2,C1-C2-C3-C4 116°; C2-C3-C4-C5 -66°; O7-C8-C9-F10 -67°; C8-C13-N14-C15 -175°,0.03
3,C1-C2-C3-C4 107°; C2-C3-C4-C5 58°; O7-C8-C9-F10 -67°; C8-C13-N14-C15 -79°,1.08
4,C1-C2-C3-C4 107°; C2-C3-C4-C5 57°; O7-C8-C9-F10 55°; C8-C13-N14-C15 -176°,1.11
5,C1-C2-C3-C4 -109°; C2-C3-C4-C5 64°; O7-C8-C9-F10 174°; C8-C13-N14-C15 -176°,2.10

C=CC[C@@H]1CCN[C@@H](C(N)=O)N1:

conformer,shape,relative energy (kJ/mol)
1,C1-C2-C3-C4 117°; C2-C3-C4-C5 -66°; N7-C8-C9-N10 -30°; C8-C9-N10-H25 -177°; C3 on C4 equatorial; C9 on C8 axial,0.00
2,C1-C2-C3-C4 113°; C2-C3-C4-C5 -177°; N7-C8-C9-N10 -28°; C8-C9-N10-H25 5°; C3 on C4 equatorial; C9 on C8 axial,3.16
3,C1-C2-C3-C4 -6°; C2-C3-C4-C5 68°; N7-C8-C9-N10 156°; C8-C9-N10-H25 -6°; C3 on C4 equatorial; C9 on C8 axial,15.15
4,C1-C2-C3-C4 -109°; C2-C3-C4-C5 -175°; N7-C8-C9-N10 154°; C8-C9-N10-H25 -18°; C3 on C4 equatorial; C9 on C8 axial,21.69
5,C1-C2-C3-C4 121°; C2-C3-C4-C5 -66°; N7-C8-C9-N10 80°; C8-C9-N10-H25 18°; C3 on C4 axial; C9 on C8 equatorial,25.38

C=CC[C@@H]1CCN[C@H](C(N)=O)N1:

conformer,shape,relative energy (kJ/mol)
1,C1-C2-C3-C4 -113°; C2-C3-C4-C5 -176°; N7-C8-C9-N10 -17°; C8-C9-N10-H25 -169°; C3 on C4 equatorial; C9 on C8 equatorial,0.00
2,C1-C2-C3-C4 118°; C2-C3-C4-C5 -67°; N7-C8-C9-N10 -15°; C8-C9-N10-H25 -169°; C3 on C4 equatorial; C9 on C8 equatorial,3.08
3,C1-C2-C3-C4 119°; C2-C3-C4-C5 -67°; N7-C8-C9-N10 -102°; C8-C9-N10-H25 13°; C3 on C4 equatorial; C9 on C8 equatorial,3.60
4,C1-C2-C3-C4 111°; C2-C3-C4-C5 -179°; N7-C8-C9-N10 -15°; C8-C9-N10-H25 -14°; C3 on C4 equatorial; C9 on C8 equatorial,4.05
5,C1-C2-C3-C4 109°; C2-C3-C4-C5 -179°; N7-C8-C9-N10 -104°; C8-C9-N10-H25 169°; C3 on C4 equatorial; C9 on C8 equatorial,4.07

C=CC[C@@H]1CCS[C@H]1O/C=N/O:

conformer,shape,relative energy (kJ/mol)
1,C1-C2-C3-C4 4°; C2-C3-C4-C5 -170°; S7-C8-O9-C10 -72°; C8-O9-C10-N11 -1°; C10-N11-O12-H25 -178°,0.00
2,C1-C2-C3-C4 111°; C2-C3-C4-C5 -176°; S7-C8-O9-C10 -72°; C8-O9-C10-N11 -1°; C10-N11-O12-H25 -177°,0.14
3,C1-C2-C3-C4 120°; C2-C3-C4-C5 -64°; S7-C8-O9-C10 -160°; C8-O9-C10-N11 -3°; C10-N11-O12-H25 -179°,0.54
4,C1-C2-C3-C4 -122°; C2-C3-C4-C5 -179°; S7-C8-O9-C10 -160°; C8-O9-C10-N11 -4°; C10-N11-O12-H25 -178°,1.51
5,C1-C2-C3-C4 -10°; C2-C3-C4-C5 -71°; S7-C8-O9-C10 -160°; C8-O9-C10-N11 -3°; C10-N11-O12-H25 179°,5.81

C=CC[C@@H]1CCS[C@H]1O/C=N\O:

conformer,shape,relative energy (kJ/mol)
1,C1-C2-C3-C4 -118°; C2-C3-C4-C5 -178°; S7-C8-O9-C10 -67°; C8-O9-C10-N11 180°; C10-N11-O12-H25 -180°,0.00
2,C1-C2-C3-C4 121°; C2-C3-C4-C5 -64°; S7-C8-O9-C10 -52°; C8-O9-C10-N11 -28°; C10-N11-O12-H25 176°,5.68
3,C1-C2-C3-C4 118°; C2-C3-C4-C5 -65°; S7-C8-O9-C10 -68°; C8-O9-C10-N11 -176°; C10-N11-O12-H25 -180°,8.13
4,C1-C2-C3-C4 120°; C2-C3-C4-C5 -63°; S7-C8-O9-C10 -156°; C8-O9-C10-N11 -166°; C10-N11-O12-H25 -179°,9.06
5,C1-C2-C3-C4 -114°; C2-C3-C4-C5 -174°; S7-C8-O9-C10 -162°; C8-O9-C10-N11 -171°; C10-N11-O12-H25 -2°,10.23

C=CC[C@@H]1SC[C@@H](C(=O)O)[C@@H]1C(=O)Oc1cc[nH]c1:

conformer,shape,relative energy (kJ/mol)
1,C1-C2-C3-C4 -115°; C2-C3-C4-S5 -60°; C6-C7-C8-O9 97°; C7-C8-O10-H29 178°; C7-C11-C12-O13 -10°,0.00
2,C1-C2-C3-C4 118°; C2-C3-C4-S5 61°; C6-C7-C8-O9 88°; C7-C8-O10-H29 178°; C7-C11-C12-O13 1°,2.53
3,C1-C2-C3-C4 114°; C2-C3-C4-S5 68°; C6-C7-C8-O9 77°; C7-C8-O10-H29 178°; C7-C11-C12-O13 -172°,2.62
4,C1-C2-C3-C4 -116°; C2-C3-C4-S5 -61°; C6-C7-C8-O9 -85°; C7-C8-O10-H29 -179°; C7-C11-C12-O13 -8°,4.49
5,C1-C2-C3-C4 114°; C2-C3-C4-S5 -63°; C6-C7-C8-O9 97°; C7-C8-O10-H29 178°; C7-C11-C12-O13 -11°,7.25